Calculated geometry and vibrations (isolated molecules, Å, at the energy minimum)

**OB(O)[C@H]1CC[C@](O)(F)[C@H]2C[C@@H](S)S[C@H]2O1, C8H14BFO4S2**

30
OB(O)[C@H]1CC[C@](O)(F)[C@H]2C[C@@H](S)S[C@H]2O1 C8H14BFO4S2
O 2.643 -2.523 0.266
C 0.326 2.078 -2.523
S 0.504 0.282 -2.798
C 0.075 2.233 -1.033
H -0.514 -2.417 -0.115
C 0.195 -1.810 0.469
H -0.935 -2.109 2.238
C -1.232 1.059 0.824
O 1.264 -3.701 1.777
B 1.438 -2.719 0.852
C -1.677 -0.293 1.369
H 1.011 2.117 -0.489
H -2.232 -0.079 2.285
O 0.707 -0.777 -0.388
H -0.337 3.214 -0.805
F -2.344 1.905 0.966
H 2.585 -1.783 -0.348
S 1.716 3.019 -3.180
C -0.874 1.102 -0.662
H 2.069 -4.201 1.926
C -0.537 -1.258 1.684
H 2.649 2.419 -2.431
C -0.267 -0.189 -1.225
O -0.198 1.611 1.554
H 0.181 -0.763 2.340
H -1.823 1.250 -1.184
H -2.390 -0.737 0.671
H -0.432 1.568 2.486
H -0.531 2.433 -3.096
H -1.042 -0.932 -1.431

Harmonic vibrations (cm^-1): 32, 50, 65, 96, 107, 144, 180, 221, 231, 250, 260, 271, 284, 316, 327, 354, 360, 383, 424, 450, 477, 484, 526, 561, 575, 590, 640, 651, 689, 695, 754, 799, 830, 874, 881, 906, 927, 946, 974, 1017, 1020, 1034, 1044, 1050, 1071, 1082, 1104, 1133, 1148, 1165, 1190, 1229, 1237, 1256, 1267, 1276, 1293, 1334, 1336, 1343, 1372, 1383, 1398, 1414, 1433, 1444, 1460, 1480, 1486, 1493, 2695, 2962, 3034, 3038, 3048, 3054, 3067, 3074, 3084, 3097, 3132, 3791, 3812, 3855
Zero-point energy: 146.3 kcal/mol
Entropy at 298.15 K (vibrations below 60 cm^-1 counted as 60): 529.9 J/(mol K)
Rotational constants (GHz): 0.563, 0.307, 0.225

**OB(O)[C@H]1CC[C@](O)(F)[C@H]2C[C@@H](S)S[C@@H]2O1, C8H14BFO4S2**

30
OB(O)[C@H]1CC[C@](O)(F)[C@H]2C[C@@H](S)S[C@@H]2O1 C8H14BFO4S2
H -0.609 0.224 -1.901
F 0.947 2.179 -2.044
H -1.901 -1.946 1.856
O 1.955 1.441 -0.171
C -1.539 0.522 1.405
S 1.661 -3.421 -2.896
C -0.491 1.637 1.362
C 0.284 0.076 -1.288
H -1.177 2.305 -0.590
C -0.168 -0.763 -0.092
S -0.107 -2.502 -0.645
B -1.563 -0.295 2.767
O -1.390 0.365 3.941
H 2.615 1.003 -0.715
H -2.519 0.988 1.269
H -0.853 2.417 2.032
H 2.464 -3.467 -1.825
H 0.167 3.236 0.071
C 1.283 -0.748 -2.084
O -1.767 -1.637 2.758
H 2.207 -0.907 -1.520
H -1.457 -0.221 4.699
H 0.461 1.311 1.780
C 0.607 -2.100 -2.273
C 0.755 1.459 -0.862
H 1.530 -0.297 -3.044
H 0.518 -0.662 0.751
H -0.192 -2.021 -3.011
C -0.247 2.233 -0.024
O -1.475 -0.410 0.293

Harmonic vibrations (cm^-1): 32, 60, 63, 76, 104, 155, 167, 218, 233, 245, 261, 276, 280, 300, 320, 335, 350, 396, 422, 447, 455, 499, 520, 560, 584, 596, 599, 649, 654, 688, 771, 789, 832, 882, 888, 898, 917, 948, 977, 1022, 1026, 1029, 1043, 1060, 1065, 1090, 1106, 1128, 1147, 1160, 1181, 1227, 1241, 1255, 1267, 1288, 1318, 1327, 1340, 1354, 1355, 1387, 1389, 1406, 1418, 1439, 1452, 1483, 1488, 1505, 2692, 3028, 3030, 3048, 3059, 3062, 3064, 3070, 3104, 3113, 3116, 3801, 3825, 3851
Zero-point energy: 146.3 kcal/mol
Entropy at 298.15 K (vibrations below 60 cm^-1 counted as 60): 533.6 J/(mol K)
Rotational constants (GHz): 0.577, 0.313, 0.221

**OB(O)[C@H]1CC[C@](O)(F)[C@@H]2C[C@@H](S)S[C@@H]2O1, C8H14BFO4S2**

30
OB(O)[C@H]1CC[C@](O)(F)[C@@H]2C[C@@H](S)S[C@@H]2O1 C8H14BFO4S2
H 0.457 -1.192 0.927
C 0.379 1.010 0.809
H 3.054 1.845 2.401
O 0.446 -0.547 -1.052
O 0.816 -3.312 -1.107
O -1.710 0.700 1.955
H 3.208 1.670 -0.843
H 1.127 3.000 0.326
B -0.463 -2.856 -1.132
H -1.557 1.206 -1.273
C 2.672 1.495 0.087
H 0.896 1.923 -1.062
S 3.674 2.355 1.331
H -2.857 -1.113 -0.964
S 2.613 -0.308 0.408
C -1.940 0.748 -0.361
H 0.705 1.089 1.853
H 1.441 -2.586 -1.206
H -1.973 -1.207 0.531
H -1.210 -4.639 -1.010
H -2.949 1.122 -0.193
C -0.765 -1.303 -1.277
H -0.973 -1.103 -2.334
H -1.228 1.015 2.725
O -1.503 -3.726 -1.053
C 0.810 -0.369 0.301
C 1.215 1.976 -0.021
C -1.946 -0.776 -0.470
F -1.306 2.635 0.882
C -1.132 1.250 0.820

Harmonic vibrations (cm^-1): 36, 56, 59, 79, 115, 158, 168, 185, 223, 237, 260, 269, 297, 308, 338, 360, 369, 381, 429, 466, 489, 510, 547, 565, 589, 602, 615, 654, 677, 692, 743, 772, 794, 866, 902, 910, 925, 933, 984, 996, 1012, 1026, 1032, 1051, 1060, 1078, 1090, 1124, 1155, 1159, 1178, 1192, 1226, 1247, 1261, 1287, 1293, 1316, 1333, 1352, 1357, 1364, 1386, 1403, 1418, 1450, 1451, 1484, 1489, 1506, 2700, 3012, 3024, 3053, 3066, 3066, 3075, 3104, 3108, 3120, 3150, 3795, 3821, 3850
Zero-point energy: 146.2 kcal/mol
Entropy at 298.15 K (vibrations below 60 cm^-1 counted as 60): 531.7 J/(mol K)
Rotational constants (GHz): 0.597, 0.328, 0.233

**OB(O)[C@H]1CC[C@@](O)(F)[C@H]2C[C@H](S)S[C@@H]2O1, C8H14BFO4S2**

30
OB(O)[C@H]1CC[C@@](O)(F)[C@H]2C[C@H](S)S[C@@H]2O1 C8H14BFO4S2
H -2.220 0.836 -2.003
O 2.595 -2.450 -1.654
C 0.003 -0.824 0.870
H -0.811 -1.480 0.563
H -0.691 1.664 -1.711
O -2.144 2.145 0.330
S 0.502 -1.360 2.531
F -2.624 -0.053 0.281
H -2.805 2.373 -0.330
H 1.338 0.498 -1.413
H 2.429 -2.439 -0.704
C 0.937 -0.524 -1.359
H 2.341 0.832 2.116
B 1.864 -1.471 -2.237
C -0.802 0.929 2.427
H 0.360 1.270 0.664
C -1.279 0.782 -1.450
H -0.874 1.997 2.613
C 0.317 0.292 3.244
S 1.858 1.271 3.283
C -1.629 0.899 0.022
H -1.749 0.457 2.693
O 1.908 -1.273 -3.582
H 0.034 0.175 4.288
H -0.443 -0.458 -2.960
C -0.506 -0.467 -1.871
O 1.106 -0.992 -0.000
H 2.506 -1.886 -4.015
C -0.473 0.632 0.970
H -1.049 -1.375 -1.605

Harmonic vibrations (cm^-1): 29, 51, 58, 86, 107, 128, 184, 198, 219, 226, 250, 280, 286, 336, 350, 361, 372, 375, 431, 482, 493, 511, 544, 562, 581, 589, 603, 652, 652, 704, 737, 800, 806, 850, 856, 900, 927, 956, 972, 997, 1025, 1029, 1068, 1069, 1078, 1108, 1110, 1126, 1137, 1180, 1199, 1207, 1236, 1253, 1268, 1273, 1288, 1320, 1329, 1344, 1374, 1384, 1396, 1407, 1422, 1447, 1461, 1480, 1488, 1491, 2704, 2968, 3033, 3053, 3056, 3065, 3085, 3086, 3101, 3105, 3133, 3780, 3814, 3855
Zero-point energy: 146.3 kcal/mol
Entropy at 298.15 K (vibrations below 60 cm^-1 counted as 60): 532.1 J/(mol K)
Rotational constants (GHz): 0.533, 0.336, 0.246

**C=C/C=N/OC(C)=O, C5H7NO2**

15
C=C/C=N/OC(C)=O C5H7NO2
C 0.703 -0.153 -2.080
H 1.260 -1.959 -3.017
C 1.140 -0.888 -3.108
C -0.921 1.400 2.215
C 0.369 -0.750 -0.802
H 0.469 -1.823 -0.658
N -0.045 0.002 0.147
O -0.996 -0.709 3.356
H -1.285 1.786 3.160
H -1.619 1.627 1.413
H 0.028 1.860 1.952
O -0.307 -0.791 1.279
H 0.580 0.918 -2.163
C -0.761 -0.082 2.365
H 1.385 -0.436 -4.057

Harmonic vibrations (cm^-1): 62, 102, 119, 179, 192, 279, 320, 395, 451, 571, 575, 631, 671, 848, 949, 957, 975, 1012, 1026, 1033, 1068, 1206, 1254, 1307, 1348, 1408, 1461, 1472, 1483, 1632, 1687, 1838, 3074, 3135, 3151, 3155, 3184, 3193, 3254
Zero-point energy: 72.4 kcal/mol
Entropy at 298.15 K (vibrations below 60 cm^-1 counted as 60): 382.9 J/(mol K)
Rotational constants (GHz): 7.888, 0.845, 0.767

**C=C/C=N\OC(C)=O, C5H7NO2**

15
C=C/C=N\OC(C)=O C5H7NO2
H -0.188 0.811 -2.085
H 0.233 2.269 1.857
O 0.096 -0.309 0.893
H 1.314 1.781 3.192
C 0.528 0.169 2.107
H -1.093 -0.908 -3.538
C -0.744 -1.219 -1.480
N 0.184 0.635 -0.151
H 1.853 1.726 1.490
C -0.236 0.123 -1.249
O 0.481 -0.590 3.030
C 1.017 1.584 2.169
C -1.140 -1.592 -2.702
H -0.788 -1.896 -0.641
H -1.518 -2.586 -2.891

Harmonic vibrations (cm^-1): 48, 112, 133, 143, 194, 280, 356, 419, 500, 554, 572, 698, 705, 862, 931, 949, 964, 979, 1028, 1033, 1068, 1198, 1259, 1316, 1335, 1408, 1451, 1472, 1483, 1638, 1689, 1838, 3075, 3150, 3152, 3170, 3184, 3220, 3250
Zero-point energy: 72.7 kcal/mol
Entropy at 298.15 K (vibrations below 60 cm^-1 counted as 60): 381.1 J/(mol K)
Rotational constants (GHz): 6.086, 0.990, 0.856